Isomers of C6H8F3N5O2, computed (isolated molecules, 298.15 K, ±1.1 kJ/mol)

| isomer | enthalpy above the lowest of these (kJ/mol) |
| --- | --- |
| NN(/C(=C/CCO)C(F)(F)F)c1nnon1 | 21 |
| NN(/C(=C\CCO)C(F)(F)F)c1nnon1 | 0 |